## Computed isomers (isolated molecules, 298.15 K)

### C13H12O3S (±0.7 kcal/mol)

isomer	ΔH relative to the lowest isomer listed (kcal/mol)
O=C(O)[C@H](Cc1cccs1)Oc1ccccc1	2.2
CC(=O)c1ccc2cccc(S(C)(=O)=O)c2c1	0.0
O=C(Cc1cccs1)[C@H](O)Oc1ccccc1	13.3
C=C[C@H](OC(=O)Cc1ccco1)c1cccs1	31.2
CC(=O)c1cccc2ccc(S(C)(=O)=O)cc12	2.3

### C8H13NO4 (±0.2 kcal/mol)

isomer	ΔH relative to the lowest isomer listed (kcal/mol)
COC[C@H]1C(=O)NC(=O)[C@H]1CCO	2.1
COC[C@H]1C(=O)NC(=O)[C@@H]1CCO	0.0

### C12H16N2O2S (±0.7 kcal/mol)

isomer	ΔH relative to the lowest isomer listed (kcal/mol)
CC(C)(C)c1cccc(S(=O)(=O)NCC#N)c1	0.0
CC(C)(C)[C@]1([N+](=O)[O-])C[C@H]1/C=C/c1ccns1	80.3

### C6H11NO2 (±0.19 kcal/mol)

isomer	ΔH relative to the lowest isomer listed (kcal/mol)
CN(C)[C@H]1O[C@@H]1[C@@H]1CO1	0.1
CN(C)[C@H]1O[C@H]1[C@H]1CO1	0.8
CN(C)[C@H]1O[C@@H]1[C@H]1CO1	0.0
CN(C)[C@H]1O[C@H]1[C@@H]1CO1	0.1

### C4H9NO2 (±0.3 kcal/mol)

isomer	ΔH relative to the lowest isomer listed (kcal/mol)
COC[C@H](N)C=O	38.3
COC/C=N/CO	49.2
CC(=O)OCCN	11.5
CCN(C)C(=O)O	0.0

### C7H17N3O (±0.2 kcal/mol)

isomer	ΔH relative to the lowest isomer listed (kcal/mol)
NC[C@H]1CCN[C@@H](CNO)C1	0.0
NC[C@H]1CCN[C@H](CNO)C1	1.6